# Calculated isomers (gas phase, 298.15 K)

## C7H11FO2S (±2 kJ/mol)

isomer: enthalpy above the lowest of these (kJ/mol)
COC(=O)C1(F)CCSCC1: 0
CS(=O)(=O)[C@@H]1CCC=C1CF: 101
CS(=O)(=O)[C@@H]1C[C@@H]1/C=C/CF: 201
CS(=O)(=O)/C=C(/CF)C1CC1: 220
C=CO[C@@H](/C=C/[S@](C)=O)CF: 269
C=C[C@@H](CF)O/C=C/[S@@](C)=O: 276

## C12H21NOS (±1 kJ/mol)

C1C[C@@H]2CC[C@@H]3CCOC[C@H]3CS[C@H]2N1: 0
C1C[C@@H]2CC[C@@H]3CCOC[C@@H]3CS[C@@H]2N1: 9
C1C[C@@H]2CC[C@H]3CCOC[C@@H]3CS[C@H]2N1: 9
C1C[C@@H]2CC[C@@H]3CCOC[C@@H]3CS[C@H]2N1: 17

## C7H9NO2 (±0.8 kJ/mol)

NC(=O)C1=C[C@@H]([C@H]2CO2)C1: 0
NC(=O)C1=C[C@@H]([C@@H]2CO2)C1: 0

## C15H11N3 (±1.2 kJ/mol)

C(=N\c1ccnnc1)/c1ccc2ccccc2c1: 0
C(=N/c1ccnnc1)/c1ccc2ccccc2c1: 19

## C11H8N6O (±3 kJ/mol)

O=C(Nc1cnccn1)c1nccc2c[nH]nc12: 0
O=C(Nc1ccc2ccncc2c1)c1nnn[nH]1: 16
O=C(Nc1cnc[nH]1)c1ccc2ncnnc2c1: 21
CC(=O)Nc1cc2nc3nnccc3nc2cn1: 28
O=C(Cc1cncc2cncnc12)c1c[nH]nn1: 60
C#Cn1cnnc1OCc1cc2[nH]cnc2cn1: 240
C#Cc1c(Oc2nnn[nH]2)ccc2n[nH]c(C)c12: 317

## C12H15NO3 (±3 kJ/mol)

CC(C)[C@@H](NC(=O)c1ccccc1)C(=O)O: 0
CC(=O)C[C@@H](Nc1ccc(C)cc1)C(=O)O: 58
CC(=O)CN[C@@H](C(=O)O)c1ccc(C)cc1: 83
CC(=O)[C@@H](N)C(=O)OCCc1ccccc1: 99
Nc1ccc(C(=O)CCC(=O)CCO)cc1: 107
COCC(=O)CCC(=O)c1ccc(N)cc1: 161
COc1ccc(N(C(=O)O)C2CCC2)cc1: 170
C=CCN[C@@H](C(=O)O)c1ccc(OC)cc1: 197
COc1ccc(N[C@@H](C(=O)O)C2CC2)cc1: 206
COc1ccc([C@@H](NC2CC2)C(=O)O)cc1: 219
COC[C@@H]1C(=O)N[C@H]1c1ccc(OC)cc1: 238
O=[N+]([O-])[C@@H]1CCC[C@@H](Cc2ccccc2)O1: 366

## C8H14Si (±0.8 kJ/mol)

C=C(C)/C(=C/[SiH3])C1CC1: 0
C=C(C)/C(=C\[SiH3])C1CC1: 3

## C8H11NO4 (±2 kJ/mol)

CC(=O)N1CC[C@@H](C(=O)O)CC1=O: 0
CC(=O)CC(=O)CC(=O)NC(C)=O: 57
CC(=O)NC(=O)CCC(=O)C(C)=O: 65
CC(=O)C[C@@](O)(C#N)CCC(=O)O: 89
CC(=O)N[C@@H](C=O)/C=C\CC(=O)O: 102
C=CCC(=O)OC(=O)CNC(C)=O: 107
NC(=O)CC(=O)OC(=O)CC1CC1: 117
CC(=O)N[C@@H](C=O)/C=C\OC(C)=O: 141
CO[C@@](O)(CC(N)=O)c1ccco1: 150
C=C[C@@H](O/C=C/C(N)=O)OC(C)=O: 178
CC(=O)NCC(=O)C(=O)C[C@@H]1CO1: 240
CC(=O)N[C@@H](O)/C=C/C(=O)[C@H]1CO1: 266